Reaction thermochemistry (calculated, gas phase, 298.15 K, from a machine-learned potential, ±0.6 kcal/mol)

reaction: type; ΔH (kcal/mol); Gibbs energy of reaction (kcal/mol); log10 K
- CCCC1CCC1 → cyclopropylcyclobutane (C1CC(C2CC2)C1) + hydrogen ([H][H]): reverse of the opening of the three-membered ring with hydrogen; 36.1; 28.4; -20.8
- CCCCC1CC1 → cyclopropylcyclobutane (C1CC(C2CC2)C1) + hydrogen ([H][H]): reverse of the opening of the four-membered ring with hydrogen; 33.8; 26.8; -19.7
- FC1CC(Cl)N(Br)C1 + hydrogen chloride (Cl) → FC1CCN(Br)C1 + chlorine (ClCl): reverse of the chlorination of a saturated carbon; 32.6; 31.9; -23.4
- FC1CN(Br)CC1Cl + hydrogen chloride (Cl) → FC1CCN(Br)C1 + chlorine (ClCl): reverse of the chlorination of a saturated carbon; 27.8; 27.2; -19.9
- CNC(=O)NS + water (O) → O=C(O)NS + methylamine (CN): reverse of the condensation of the acid with methylamine; 8.5; 8.1; -5.9
- COC(=O)NS + water (O) → O=C(O)NS + methanol (CO): reverse of the esterification with methanol; 4.6; 3.6; -2.6
- ethane (CC) + CC(S)OC=O → CC(=O)OC(C)S + methane (C): reverse of the exchange of groups with methane; -10.3; -10.2; 7.5
- CC(=O)OC(C)(S)Cl + hydrogen chloride (Cl) → CC(=O)OC(C)S + chlorine (ClCl): reverse of the chlorination of a saturated carbon; 25.4; 24.4; -17.8
- ClC1SCOc2snnc21 + hydrogen chloride (Cl) → C1Oc2snnc2CS1 + chlorine (ClCl): reverse of the chlorination of a saturated carbon; 27.4; 26.8; -19.7
- ClC1Oc2snnc2CS1 + hydrogen chloride (Cl) → C1Oc2snnc2CS1 + chlorine (ClCl): reverse of the chlorination of a saturated carbon; 28.0; 27.3; -20.0
- O=C1OC(Cl)C1C1CC1 + hydrogen chloride (Cl) → O=C1OCC1C1CC1 + chlorine (ClCl): reverse of the chlorination of a saturated carbon; 30.3; 29.8; -21.9
- CC(C)C1COC1=O → O=C1OCC1C1CC1 + hydrogen ([H][H]): reverse of the opening of the three-membered ring with hydrogen; 38.1; 30.3; -22.2
- CSCN=CCC(Br)CBr → C=CCC=NCSC + bromine (BrBr): reverse of the addition of bromine to the C=C bond; 30.3; 17.7; -12.9
- CSCN=CCCCBr → C=CCC=NCSC + hydrogen bromide (Br): reverse of the addition of hydrogen bromide to the C=C bond; 18.5; 6.9; -5.1
- OCC=C(O)CCCO → OCC=C=CCCO + water (O): reverse of the addition of water to the C=C bond; 26.8; 15.2; -11.1
- OCC=CC(O)CCO → OCC=C=CCCO + water (O): reverse of the addition of water to the C=C bond; 20.1; 9.1; -6.6
- O=S(=O)(O)CC(F)(F)Cl + hydrogen chloride (Cl) → O=S(=O)(O)CC(F)F + chlorine (ClCl): reverse of the chlorination of a saturated carbon; 26.1; 25.3; -18.6
- CC(F)F + CS(=O)(=O)O → O=S(=O)(O)CC(F)F + methane (C): reverse of the exchange of groups with methane; 1.9; 4.3; -3.2
- CC(O)(C#N)C1COOO1 → CC(=O)C1COOO1 + hydrogen cyanide (C#N): reverse of the addition of hydrogen cyanide to the carbonyl group; 9.9; -1.6; 1.2
- CC(O)(O)C1COOO1 → CC(=O)C1COOO1 + water (O): reverse of the hydration of the carbonyl group; 6.9; -5.3; 3.9
- methyloxirane (CC1CO1) + CP(C)C=O → CP(C)C(=O)C1CO1 + methane (C): reverse of the exchange of groups with methane; -8.5; -6.0; 4.4
- CP(C)C(O)(C#N)C1CO1 → CP(C)C(=O)C1CO1 + hydrogen cyanide (C#N): reverse of the addition of hydrogen cyanide to the carbonyl group; 12.6; 1.0; -0.7
- O=CC(CCBr)B(O)O → C=CC(C=O)B(O)O + hydrogen bromide (Br): reverse of the addition of hydrogen bromide to the C=C bond; 17.3; 6.2; -4.5
- CCC(C=O)B(O)O → C=CC(C=O)B(O)O + hydrogen ([H][H]): reverse of the hydrogenation of the C=C bond; 31.3; 22.0; -16.1